Computed electron affinities of radicals (gas phase, 298.15 K, ±0.5 kcal/mol)

| radical | anion | electron affinity (kcal/mol) |
| --- | --- | --- |
| [C]#Cc1c[nH]c2cc(C(F)(F)F)ccc12 | [C-]#Cc1c[nH]c2cc(C(F)(F)F)ccc12 | 70.8 |
| C#CC1=C[N]c2cc(C(F)(F)F)ccc21 | C#Cc1c[n-]c2cc(C(F)(F)F)ccc12 | 71.7 |
| NC(CF)C[S] | NC(CF)C[S-] | 55.7 |
| [CH2]C(=O)CNC(=O)CCO | [CH2-]C(=O)CNC(=O)CCO | 58.8 |
| CC(=O)[CH]NC(=O)CCO | CC(=O)[CH-]NC(=O)CCO | 48.1 |
| CC(=O)C[N]C(=O)CCO | CC(=O)C[N-]C(=O)CCO | 75.9 |
| CC(=O)CNC(=O)[CH]CO | CC(=O)CNC(=O)[CH-]CO | 46.5 |